Deprotonation enthalpies, computed (gas phase, 298.15 K, machine-learned potential, ±2 kJ/mol):

N#CCC1=CC1:

ion formed: atom, deprotonation enthalpy (kJ/mol)
N#C[CH-]C1=CC1: C, 1456.6

O=C(O)CC=NCC1CC1:

O=C([O-])CC=NCC1CC1: O, 1421.4
O=C(O)[CH-]C=NCC1CC1: C, 1424.9

CCC(O)C#N:

CCC([O-])C#N: O, 1488.2
CC[C-](O)C#N: C, 1570.6

Cc1ccc(CCO)o1:

Cc1ccc(CC[O-])o1: O, 1562.2

CC(=O)OCOc1cccc(C)c1:

[CH2-]C(=O)OCOc1cccc(C)c1: C, 1512.8

COC(C(N)=O)C(Cl)(C(C)C)C(S)COCNc1cnn[nH]1:

COC(C(N)=O)C(Cl)(C(C)C)C([S-])COCNc1cnn[nH]1: S, 1358.4
COC(C(N)=O)C(Cl)(C(C)C)C(S)COCNc1cnn[n-]1: N, 1394.1
COC(C(N)=O)C(Cl)(C(C)C)C(S)COC[N-]c1cnn[nH]1: N, 1415.5
COC(C([NH-])=O)C(Cl)(C(C)C)C(S)COCNc1cnn[nH]1: N, 1427.7